Reaction thermochemistry (computed, isolated molecules, 298.15 K, from a machine-learned potential, ±3 kJ/mol)

| reaction | type | reaction enthalpy (kJ/mol) |
| --- | --- | --- |
| C[Si](C)(C)C1CCOC1 + ClCl -> C[Si](C)(CCl)C1CCOC1 + Cl | chlorination of a saturated carbon | -107.2 |
| C[Si](C)(C)C1CCOC1 + ClCl -> C[Si](C)(C)C1CCOC1Cl + Cl | chlorination of a saturated carbon | -150.7 |
| C[Si](C)(C)C1CCOC1C(O)NO -> C[Si](C)(C)C1CCOC1=CNO + O | loss of water | 50.5 |
| C[Si](C)(C)C1CCOC1C(O)NO + C -> CC1OCCC1[Si](C)(C)C + OCNO | exchange of groups with methane | 32.6 |
| C[Si](C)(C)C1CCOC1C(O)NO -> C[Si](C)(C)C1CCOC1C(=O)NO + [H][H] | loss of hydrogen from the alcohol | 22.5 |
| C[Si](C)(C)C1CCOC1C(O)NO + ClCl -> C[Si](C)(CCl)C1CCOC1C(O)NO + Cl | chlorination of a saturated carbon | -103.3 |
| C[Si](C)(C)C1CCS1 + ClCl -> C[Si](C)(C)C1(Cl)CCS1 + Cl | chlorination of a saturated carbon | -134.8 |
| C[Si](C)(C)C1CCS1 + ClCl -> C[Si](C)(C)C1CC(Cl)S1 + Cl | chlorination of a saturated carbon | -127.4 |
| C[Si](C)(C)C1CCS1 + OO -> C[Si](C)(C)C1CCS1=O + O | oxidation of the sulfur atom with hydrogen peroxide | -231.5 |
| C[Si](C)(C)C1CCSC1 + ClCl -> C[Si](C)(C)C1CSCC1Cl + Cl | chlorination of a saturated carbon | -129.1 |
| C[Si](C)(C)C1CCSC1 + OO -> C[Si](C)(C)C1CCS(=O)C1 + O | oxidation of the sulfur atom with hydrogen peroxide | -217.4 |
| C[Si](C)(C)C1CCSC1 + ClCl -> C[Si](C)(C)C1CSC(Cl)C1 + Cl | chlorination of a saturated carbon | -128.5 |
| C[Si](C)(C)C1CNC1 + ClCl -> C[Si](C)(C)C1(Cl)CNC1 + Cl | chlorination of a saturated carbon | -136.1 |
| C[Si](C)(C)C1CNC1 + ClCl -> C[Si](C)(CCl)C1CNC1 + Cl | chlorination of a saturated carbon | -106.3 |
| C[Si](C)(C)C1CNCO1 + ClCl -> C[Si](C)(C)C1CNC(Cl)O1 + Cl | chlorination of a saturated carbon | -155.0 |
| C[Si](C)(C)C1CNCO1 + ClCl -> C[Si](C)(C)C1OCNC1Cl + Cl | chlorination of a saturated carbon | -136.0 |